Electron affinities of radicals, calculated (gas phase, 298.15 K, machine-learned potential, ±2 kJ/mol):

radical: anion, electron affinity (kJ/mol)
CCC1CC[N]S1: CCC1CC[N-]S1, 70.5
CCNC(=O)[C](N)NC(C)=O: CCNC(=O)[C-](N)NC(C)=O, 112.6
CC[CH]C(=O)NCC(C)C: CC[CH-]C(=O)NCC(C)C, 137.5
COOCC[CH]C#N: COOCC[CH-]C#N, 153.7
CCNC(=O)C([NH])NC(C)=O: CCNC(=O)C([NH-])NC(C)=O, 188.8
[CH2]C(=O)NC(N)C(=O)NCC: [CH2-]C(=O)NC(N)C(=O)NCC, 192.5
CS(=O)(=O)[CH]NC(=O)c1cccc(Cl)c1: CS(=O)(=O)[CH-]NC(=O)c1cccc(Cl)c1, 213.8
O=C([CH]CO)c1cccc(F)c1: O=C([CH-]CO)c1cccc(F)c1, 246.1
[O]CCC(=O)c1cccc(F)c1: O=C(CC[O-])c1cccc(F)c1, 247.4
[CH2]S(=O)(=O)CNC(=O)c1cccc(Cl)c1: [CH2-]S(=O)(=O)CNC(=O)c1cccc(Cl)c1, 259.2
CCCC(=O)[N]CC(C)C: CCCC(=O)[N-]CC(C)C, 260.5
CC[N]C(=O)C(N)NC(C)=O: CC[N-]C(=O)C(N)NC(C)=O, 312.3
CCNC(=O)C(N)[N]C(C)=O: CCNC(=O)C(N)[N-]C(C)=O, 324.2
[O]C(=O)c1c[nH]c(C(=O)O)n1: O=C([O-])c1c[nH]c(C(=O)O)n1, 375.9
CS(=O)(=O)C[N]C(=O)c1cccc(Cl)c1: CS(=O)(=O)C[N-]C(=O)c1cccc(Cl)c1, 378.4
O=C(O)C1=C[N]C(C(=O)O)=N1: O=C(O)c1c[n-]c(C(=O)O)n1, 421.6
[O]C(=O)c1nc(C(=O)O)c[nH]1: O=C(O)c1c[nH]c(C(=O)[O-])n1, 433.8